Bonds broken and formed (calculated, gas phase, 298.15 K, bond dissociation enthalpies in kcal/mol, ±0.5 kcal/mol)

O=C(O)c1cccnc1CO + Cl → O=C(O)c1cccnc1C(O)Cl + [H][H]; broken C-H in O=C(O)c1cccnc1CO 77.9, Cl-H in Cl 103.0; formed C-Cl in O=C(O)c1cccnc1C(O)Cl 64.8, H-H in [H][H] 104.1; ΔH 180.9 - 168.9 = 12.0 kcal/mol